Computed vibrations of CS(=O)(=O)c1ccc(C=O)o1, C6H6O4S (isolated molecules, harmonic)

Harmonic vibrations (cm^-1): 47, 78, 110, 152, 202, 219, 237, 288, 313, 328, 406, 501, 526, 579, 622, 663, 760, 782, 837, 912, 947, 978, 982, 989, 1005, 1030, 1166, 1200, 1238, 1255, 1354, 1371, 1400, 1431, 1459, 1463, 1524, 1614, 1751, 2981, 3061, 3166, 3179, 3271, 3283
Zero-point energy: 309.0 kJ/mol
Entropy at 298.15 K (vibrations below 60 cm^-1 counted as 60): 424.0 J/(mol K)
Rotational constants (GHz): 2.582, 0.542, 0.497